Torsional energies (computed, gas phase, the rest relaxed at each angle, atoms numbered as in the SMILES, hydrogens last, from a machine-learned potential, ±0.4 kJ/mol):

NCc1cc(=O)[nH]c(=O)[nH]1

N1-C2-C3-C4 angle (degrees)	energy (kJ/mol)
-120	4
-60	9
0	0
60	9
120	4
180	8

O=C1NC(=O)[C@@H](c2ccc(F)cc2)N1

C4-C6-C7-C8 angle (degrees)	energy (kJ/mol)
-120	2
-60	2
0	8
60	2
120	2
180	8

C#CCCC=S

C3-C4-C5-S6 angle (degrees)	energy (kJ/mol)
-120	0
-60	5
0	2
60	5
120	0
180	6

C#CC[C@@H]1CN1

C2-C3-C4-C5 angle (degrees)	energy (kJ/mol)
-120	6
-60	5
0	8
60	14
120	11
180	6

C=C(C)[C@@H]1O[C@@H]1C=O

O5-C6-C7-O8 angle (degrees)	energy (kJ/mol)
-120	17
-60	24
0	10
60	21
120	6
180	2